**Bonds broken and formed, computed (gas phase, 298.15 K, bond dissociation enthalpies in kJ/mol, machine-learned potential, ±1.9 kJ/mol)**

CC=CCC(C)C + Cl (hydrogen chloride) -> CC=CCC(C)Cl + C (methane)
Broken: C-C in CC=CCC(C)C 371.9, Cl-H in Cl (hydrogen chloride) 431.1
Formed: C-Cl in CC=CCC(C)Cl 359.1, C-H in C (methane) 438.0
ΔH = 803.0 - 797.1 = 5.9 kJ/mol